**Calculated vibrations (isolated molecules, harmonic)**

CC(=O)CCOC(=S)Cc1ccc(N)cc1, C12H15NO2S:

Harmonic vibrations (cm^-1): 28, 37, 41, 55, 71, 79, 124, 160, 177, 203, 239, 284, 316, 342, 354, 367, 406, 416, 440, 474, 479, 514, 563, 616, 623, 647, 652, 713, 751, 770, 799, 831, 831, 847, 862, 914, 954, 962, 972, 975, 1028, 1034, 1067, 1094, 1110, 1139, 1148, 1200, 1202, 1221, 1236, 1244, 1283, 1305, 1308, 1332, 1353, 1360, 1384, 1406, 1425, 1458, 1468, 1472, 1479, 1481, 1491, 1557, 1633, 1656, 1673, 1778, 3033, 3041, 3065, 3091, 3102, 3105, 3144, 3161, 3163, 3168, 3173, 3185, 3193, 3564, 3667
Zero-point energy: 6.867 eV
Entropy at 298.15 K (vibrations below 60 cm^-1 counted as 60): 540.3 J/(mol K)
Rotational constants (GHz): 0.645, 0.390, 0.296

C#Cc1c(CN)c(/N=C/[C@H]2S[C@H]2S)cc(C(=O)O)c1NO, C13H13N3O3S2:

Harmonic vibrations (cm^-1): 18, 34, 37, 48, 53, 60, 77, 94, 121, 152, 156, 181, 187, 195, 222, 246, 271, 279, 292, 311, 322, 338, 362, 386, 401, 418, 426, 451, 480, 515, 531, 570, 592, 610, 619, 630, 637, 654, 664, 668, 712, 734, 764, 791, 805, 840, 875, 913, 920, 938, 943, 979, 982, 988, 1053, 1060, 1089, 1108, 1112, 1168, 1186, 1202, 1235, 1275, 1293, 1306, 1318, 1323, 1376, 1388, 1397, 1402, 1417, 1457, 1478, 1498, 1521, 1620, 1636, 1656, 1689, 1769, 2154, 2706, 3073, 3081, 3131, 3159, 3176, 3216, 3455, 3491, 3531, 3578, 3778, 3799
Zero-point energy: 6.748 eV
Entropy at 298.15 K (vibrations below 60 cm^-1 counted as 60): 646.1 J/(mol K)
Rotational constants (GHz): 0.375, 0.139, 0.114

C#Cc1c(CN)c(/N=C\[C@H]2S[C@H]2S)cc(C(=O)O)c1NO, C13H13N3O3S2:

Harmonic vibrations (cm^-1): 18, 22, 37, 49, 66, 70, 79, 86, 126, 138, 178, 184, 198, 218, 249, 258, 263, 269, 281, 299, 334, 356, 376, 410, 427, 434, 455, 491, 495, 534, 543, 570, 597, 614, 624, 642, 664, 676, 678, 694, 709, 720, 782, 807, 813, 825, 863, 874, 920, 935, 943, 954, 986, 1018, 1040, 1049, 1053, 1089, 1099, 1175, 1180, 1182, 1238, 1279, 1281, 1292, 1315, 1316, 1328, 1383, 1406, 1409, 1422, 1449, 1501, 1514, 1545, 1624, 1637, 1658, 1694, 1772, 2155, 2668, 3034, 3103, 3151, 3160, 3167, 3222, 3455, 3490, 3552, 3578, 3703, 3777
Zero-point energy: 6.757 eV
Entropy at 298.15 K (vibrations below 60 cm^-1 counted as 60): 636.7 J/(mol K)
Rotational constants (GHz): 0.341, 0.202, 0.145

COc1cccc(C(=O)CCl)c1, C9H9ClO2:

Harmonic vibrations (cm^-1): 30, 71, 101, 129, 154, 174, 221, 283, 287, 363, 434, 458, 476, 534, 561, 585, 676, 697, 717, 785, 824, 889, 902, 917, 948, 993, 1012, 1075, 1084, 1109, 1160, 1183, 1184, 1215, 1269, 1287, 1315, 1326, 1370, 1465, 1480, 1493, 1507, 1516, 1529, 1640, 1648, 1738, 3028, 3098, 3101, 3163, 3180, 3194, 3209, 3218, 3230
Zero-point energy: 4.416 eV
Entropy at 298.15 K (vibrations below 60 cm^-1 counted as 60): 442.1 J/(mol K)
Rotational constants (GHz): 1.583, 0.451, 0.374